## Calculated proton affinities (isolated molecules, 298.15 K, machine-learned potential, ±0.5 kcal/mol)

### NC(=O)C1CCCCC1C(N)=O

{"ion_formed": "NC(=O)C1CCCCC1C(N)=[OH+]", "atom": "O", "proton_affinity_kcal_per_mol": 228.0}

### NC(=O)C1CCCCC1CO

{"ion_formed": "NC(=[OH+])C1CCCCC1CO", "atom": "O", "proton_affinity_kcal_per_mol": 223.0}

### NC(=O)C1CCCCC1F

{"ion_formed": "NC(=[OH+])C1CCCCC1F", "atom": "O", "proton_affinity_kcal_per_mol": 214.7}

### NC(=O)C1CCCCC1O

{"ion_formed": "NC(=[OH+])C1CCCCC1O", "atom": "O", "proton_affinity_kcal_per_mol": 221.3}